**Electron affinities of radicals (calculated, gas phase, 298.15 K, ±0.02 eV)**

radical	anion	electron affinity (eV)
[CH2]S(=O)(=O)C1CCC1=O	[CH2-]S(=O)(=O)C1CCC1=O	2.534
CS(=O)(=O)[C]1CCC1=O	CS(=O)(=O)[C-]1CCC1=O	2.996
CS(=O)(=O)C1C[CH]C1=O	CS(=O)(=O)C1C[CH-]C1=O	2.609
[CH2]C(=O)N=CC=C	C=CC=NC([CH2-])=O	2.139